**Reaction enthalpies from bond strengths, computed (gas phase, 298.15 K, bond dissociation enthalpies in kJ/mol, from a machine-learned potential, ±2 kJ/mol)**

NC12CCCCC1CC2 + Cl → NC12CCC1CCC(Cl)C2 + [H][H]
Broken: C-H in NC12CCCCC1CC2 414, Cl-H in Cl 431
Formed: C-Cl in NC12CCC1CCC(Cl)C2 365, H-H in [H][H] 435
ΔH = 845 - 800 = 45 kJ/mol

CC(CCCO)ON=O + S → OCS + CCC(C)ON=O
Broken: C-C in CC(CCCO)ON=O 363, S-H in S 380
Formed: C-S in OCS 305, C-H in CCC(C)ON=O 426
ΔH = 743 - 731 = 12 kJ/mol